Calculated enthalpies of isomers of C9H14N2O (isolated molecules, 298.15 K, from a machine-learned potential, ±0.9 kJ/mol)

isomer: relative enthalpy (kJ/mol)
- C=C[C@H](CC#N)N/C=C\COC: 0.0
- C=C[C@H](CC#N)N/C=C/COC: 4.1